**Computed geometry (gas phase, Å, at the energy minimum)**

18
C6H9NOS
H -0.9694 -2.2701 1.4828
C 1.2001 -0.0532 0.9649
C -0.1647 0.2958 0.4587
O -1.8639 2.1677 -0.3364
H 1.1594 -0.8929 1.6570
H 1.8613 -0.3355 0.1450
C -1.1036 -2.0275 0.4266
S -0.4972 2.0367 0.2133
C 0.6333 2.2445 -1.1724
H 0.5612 3.2853 -1.4773
H 1.6502 2.0168 -0.8588
H -2.1119 -0.1079 -0.1283
H -2.0287 -2.5011 0.1059
H 1.6445 0.7924 1.4904
C 0.0039 -2.6305 -0.3188
N 0.8970 -3.0731 -0.9041
C -1.1804 -0.5326 0.2260
H 0.3089 1.5852 -1.9745

Structure: C/C(=C\CC#N)[S@@](C)=O

23
C7H13NO2
H -1.6863 1.4590 -0.2224
C -0.2873 -1.6490 -1.5150
H 0.2188 -1.6389 -2.4768
H 0.4602 2.2952 -0.1227
C -1.8748 0.5362 0.3206
H -2.3022 0.7794 1.2918
H -2.6043 -0.0587 -0.2406
H 0.7172 0.5311 1.4316
N -0.6172 -0.1848 0.5201
C -0.8420 -1.4035 1.2948
H -1.2334 -1.1244 2.2714
H 1.9146 2.3919 -1.1104
O 1.6079 0.8119 1.7591
H 1.4356 0.2905 -2.1151
H 0.1031 -1.9228 1.4388
C 2.2094 1.5063 0.7864
C 0.0635 -0.4179 -0.7330
C 0.9542 0.4805 -1.1651
H -1.3629 -1.7060 -1.6938
O 3.3317 1.9183 0.8986
C 1.3471 1.7468 -0.4478
H 0.0028 -2.5579 -0.9883
H -1.5556 -2.0833 0.8179

Structure: C/C(=C/CC(=O)O)N(C)C

19
C6H7F3O3
F -0.5165 -2.9970 1.6957
O 0.1651 1.7946 -3.3344
C -0.5712 -2.4191 0.4928
H -0.2732 2.5575 -3.7320
H 0.3740 1.8036 0.6768
C 0.0431 1.9405 -1.9999
O -0.5199 2.8754 -1.4958
H 0.4199 -0.1321 -1.7235
C 0.4240 0.8383 0.1949
O 0.3813 -1.4866 0.3172
H -0.0228 0.7739 2.7805
C 0.2192 -0.2390 0.9454
H -1.0491 -0.6535 2.6260
H 0.6726 -0.8493 2.9383
F -0.3877 -3.3607 -0.4160
F -1.8008 -1.9232 0.3521
C -0.0628 -0.2459 2.4086
H 1.7884 0.9126 -1.4589
C 0.7162 0.8101 -1.2678

Structure: C/C(=C/CC(=O)O)OC(F)(F)F

25
C11H11ClO2
C 2.3396 -0.1521 1.2791
C -2.0996 -1.6541 0.1172
O 1.2971 1.8741 -3.5062
H 2.2903 1.5645 -0.7177
H 3.2423 0.3629 0.9574
H -0.0262 0.0815 2.8709
H 1.3713 1.4466 -4.3690
C -2.5409 -1.6393 1.4321
Cl -4.0353 -2.4124 1.8415
H -2.1604 -1.0131 3.4454
C 1.3008 1.1618 -0.5346
C -0.1339 -0.3933 0.7748
H 2.1747 0.0753 2.3328
H -0.5566 -1.0467 -1.2308
H 2.5025 -1.2281 1.2075
C -0.5988 -0.4055 2.0935
H -0.7735 1.4063 -1.0543
O -0.2156 0.2384 -3.2885
C -0.8985 -1.0321 -0.2049
C 0.3685 1.1794 -2.8174
C -1.7998 -1.0167 2.4276
H -2.6856 -2.1478 -0.6436
C 1.1582 0.2573 0.4441
C 0.2071 1.7027 -1.4136
H 0.2722 2.7903 -1.4432

Structure: C/C(=C/CC(=O)O)c1ccc(Cl)cc1

27
C11H13NO2
C -2.7685 -0.3233 0.6493
C -0.1547 0.6716 1.8731
C -1.6312 0.3905 -1.4185
H 3.2518 0.1181 3.8051
H -0.8095 1.7591 -2.8283
C -0.5059 0.8533 -2.3027
C -0.1853 -0.1993 -3.3308
H -2.9302 0.3517 1.4904
H 0.8207 -1.1536 -0.7975
O -1.0757 -0.1919 -4.3459
H 1.0852 1.1677 3.5490
C 1.0273 0.6542 2.5977
O 0.7213 -0.9891 -3.2765
H -0.8257 -0.9200 -4.9286
H -2.6064 0.3430 -1.8895
H -1.0058 1.2021 2.2790
C -0.2587 0.0387 0.6306
H -2.6620 -1.3267 1.0635
C -1.5354 0.0589 -0.1224
C 2.1488 -0.0180 2.1077
H -3.6528 -0.2944 0.0157
H 0.3935 1.0497 -1.7275
C 0.8678 -0.6355 0.1510
N 3.3551 0.0060 2.8107
C 2.0521 -0.6634 0.8748
H 3.9749 -0.7560 2.5915
H 2.9093 -1.1935 0.4791

Structure: C/C(=C/CC(=O)O)c1ccc(N)cc1

27
C11H13NO2
H -1.4250 1.1768 -0.4557
H 0.8828 -1.6650 -2.1738
O -3.7395 1.7005 -1.0356
H -0.8243 -2.0665 -2.1802
C -1.3032 0.2614 -1.0185
H 3.1504 1.5171 3.9879
C -2.3320 0.0287 -2.0812
H 2.3496 -1.2521 -0.5235
C 2.8987 -0.3463 1.3214
H 0.8246 1.4029 3.3355
N 3.3768 0.6869 3.4660
C 0.0079 -1.7985 -1.5348
H -2.6543 -1.0116 -2.1363
O -4.5051 0.5710 -2.8088
C -0.2711 -0.5507 -0.7445
C 1.9986 -0.6646 0.3132
H 3.9216 -0.6953 1.2594
C -3.5673 0.8654 -1.8828
H -5.2556 1.1487 -2.6231
H -0.7536 0.8371 1.5560
C 2.4957 0.4158 2.4163
H 4.3475 0.6788 3.2008
C 0.2754 0.5177 1.4661
H -1.9532 0.2714 -3.0787
C 1.1653 0.8372 2.4777
H 0.2176 -2.6383 -0.8728
C 0.6717 -0.2282 0.3500

Structure: C/C(=C\CC(=O)O)c1ccc(N)cc1